# Enthalpies of isomers (computed, gas phase, 298.15 K)

## C16H17N (±0.012 eV)

{"isomer": "N#Cc1ccc(/C=C/[C@@H]2C[C@H]2C2CCC2)cc1", "relative_enthalpy_ev": 0.000}
{"isomer": "N#Cc1ccc(/C=C/[C@@H]2C[C@@H]2C2CCC2)cc1", "relative_enthalpy_ev": 0.018}
{"isomer": "N#Cc1ccc(/C=C\\[C@@H]2C[C@H]2C2CCC2)cc1", "relative_enthalpy_ev": 0.034}
{"isomer": "N#Cc1ccc(/C=C\\[C@@H]2C[C@@H]2C2CCC2)cc1", "relative_enthalpy_ev": 0.074}

## C8H15FOSi (±0.02 eV)

{"isomer": "C[Si](C)(C)[C@@H]1CC[C@@H](F)C1=O", "relative_enthalpy_ev": 0.000}
{"isomer": "C[Si](C)(C)/C=C/[C@@H](C=O)CF", "relative_enthalpy_ev": 0.949}
{"isomer": "C=C[C@@H](O/C=C\\F)[Si](C)(C)C", "relative_enthalpy_ev": 1.945}

## C12H21N3O4 (±0.04 eV)

{"isomer": "CC(C)CC(=O)NCOC(=O)N1CC[C@@H](C=O)NC1", "relative_enthalpy_ev": 0.000}
{"isomer": "COC(=O)[C@@H](N)[C@@]12CC[C@@H](NN)[C@]1(C(=O)OC)CC2", "relative_enthalpy_ev": 1.895}
{"isomer": "CC[C@@H]1C[C@@]2(NC(C)=O)OCO[C@H]2C[C@H](/C=N\\O)N1", "relative_enthalpy_ev": 2.346}
{"isomer": "CO[C@@H]1CCN(/C=N/OC(C)=O)[C@@]2(OC)NCC[C@@H]12", "relative_enthalpy_ev": 2.874}

## C14H18O4S (±0.013 eV)

{"isomer": "C#C[C@@]1(C(=O)OCCC)SCCC[C@H]1C(=C)C(=O)O", "relative_enthalpy_ev": 0.000}
{"isomer": "C#C[C@@]1(C(=O)OCCC)SCCC[C@@H]1C(=C)C(=O)O", "relative_enthalpy_ev": 0.003}

## C8H9NS (±0.009 eV)

{"isomer": "C/N=C/C=C/c1cccs1", "relative_enthalpy_ev": 0.000}
{"isomer": "C/N=C\\C=C\\c1cccs1", "relative_enthalpy_ev": 0.153}
{"isomer": "C/N=C/C=C\\c1cccs1", "relative_enthalpy_ev": 0.154}
{"isomer": "C/N=C\\C=C/c1cccs1", "relative_enthalpy_ev": 0.307}

## C15H21N (±0.03 eV)

{"isomer": "CC(C)c1ccc2c(C(C)(C)C)c[nH]c2c1", "relative_enthalpy_ev": 0.000}
{"isomer": "CC(C)(C)[C@@H]1C=CCC[C@H]1c1ccncc1", "relative_enthalpy_ev": 0.888}
{"isomer": "C=C[C@@H](CN)C[C@H](C=C)c1ccc(C)cc1", "relative_enthalpy_ev": 1.699}

## C19H24N2S2 (±0.014 eV)

{"isomer": "CC(C)c1cc(S[C@@H]2CC[C@@H]3CCC[C@H]3S2)c2nccnc2c1", "relative_enthalpy_ev": 0.000}
{"isomer": "CC(C)c1cc(S[C@@H]2CC[C@H]3CCC[C@H]3S2)c2nccnc2c1", "relative_enthalpy_ev": 0.017}
{"isomer": "CC(C)c1cc(S[C@@H]2CC[C@H]3CCC[C@@H]3S2)c2nccnc2c1", "relative_enthalpy_ev": 0.034}
{"isomer": "CC(C)c1cc(S[C@@H]2CC[C@@H]3CCC[C@@H]3S2)c2nccnc2c1", "relative_enthalpy_ev": 0.065}

## C10H22OSi (±0.01 eV)

{"isomer": "COC[C@@H]1CC[C@H]([Si](C)(C)C)C1", "relative_enthalpy_ev": 0.000}
{"isomer": "COC[C@@H]1CC[C@@H]([Si](C)(C)C)C1", "relative_enthalpy_ev": 0.004}